**Isomers, computed (gas phase, 298.15 K)**

C11H9BrN2 (±0.6 kcal/mol):

isomer	ΔH relative to the lowest isomer listed (kcal/mol)
Cc1ccc(-c2ccnc(Br)n2)cc1	0.0
Brc1ccnc(Cc2ccccc2)n1	2.7
N#CCC[C@H](Br)c1ccc(C#N)cc1	8.0
N#Cc1ccc(CC[C@H](Br)C#N)cc1	12.3

C12H27NOSSi (±0.3 kcal/mol):

isomer	ΔH relative to the lowest isomer listed (kcal/mol)
C[Si](C)(C)[C@H](CO)[C@H]1CCCCCN[C@@H]1S	0.0
C[Si](C)(C)[C@H](CO)[C@@H]1CCCCCN[C@H]1S	0.4
C[Si](C)(C)[C@H](CO)[C@H]1CCCCCN[C@H]1S	0.4
C[Si](C)(C)[C@H](CO)[C@@H]1CCCCCN[C@@H]1S	2.5

C3H4O5 (±0.4 kcal/mol):

isomer	ΔH relative to the lowest isomer listed (kcal/mol)
O=C(O)C(O)C(=O)O	0.0
O=C(O)CC(=O)OO	60.8
O=C(O)[C@H]1OCOO1	88.8
O=C(O)[C@H]1COOO1	134.9

C2H2ClN3OS (±0.4 kcal/mol):

isomer	ΔH relative to the lowest isomer listed (kcal/mol)
ClCSc1nnno1	0.0
ONc1nnsc1Cl	10.9

C10H12O (±0.5 kcal/mol):

isomer	ΔH relative to the lowest isomer listed (kcal/mol)
C/C(O)=C/c1ccc(C)cc1	0.0
CCc1ccc([C@H]2CO2)cc1	21.9
c1coc([C@@H]2[C@H]3CCC[C@H]32)c1	28.4
CC#C/C=C/[C@H]1C[C@@H]1C(C)=O	59.6
CC#CC=C=CCCC(C)=O	68.9
C#C/C=C/O[C@H](C=C)C(=C)C	83.2

C13H24O (±0.2 kcal/mol):

isomer	ΔH relative to the lowest isomer listed (kcal/mol)
CCO[C@H]1CCCC[C@@H]2CCCC[C@H]21	0.0
CCO[C@H]1CCCC[C@H]2CCCC[C@@H]21	0.5
CCO[C@H]1CCCC[C@@H]2CCCC[C@@H]21	2.2
CCO[C@H]1CCCC[C@H]2CCCC[C@H]21	5.4

C7H11BBrF2N5O2S (±0.3 kcal/mol):

isomer	ΔH relative to the lowest isomer listed (kcal/mol)
OB(O)[C@H]1NSC[C@H]1N(Cn1cnnc1Br)C(F)F	0.0
OB(O)[C@H]1NSC[C@@H]1N(Cn1cnnc1Br)C(F)F	1.0

C6H7BrO2 (±0.19 kcal/mol):

isomer	ΔH relative to the lowest isomer listed (kcal/mol)
O=C(O)/C(=C/Br)C1CC1	0.0
O=C(O)/C(=C\Br)C1CC1	3.0